Computed electron affinities of radicals (isolated molecules, 298.15 K, from a machine-learned potential, ±0.5 kcal/mol)

radical: anion | electron affinity (kcal/mol)
[CH2]S(=O)(=O)CC(Cl)c1ccccc1: [CH2-]S(=O)(=O)CC(Cl)c1ccccc1 | 57.1
CC(C)(C)C1=C[N]c2ccccc21: CC(C)(C)c1c[n-]c2ccccc12 | 55.0
[CH2]C(=O)CCCC(C)Cl: [CH2-]C(=O)CCCC(C)Cl | 48.3
CC(=O)[CH]CCC(C)Cl: CC(=O)[CH-]CCC(C)Cl | 44.8